## Geometry, calculated (gas phase, Å, at the energy minimum)

25
C6H15N3O
N 1.618 -1.303 1.151
H 0.947 -0.427 -2.033
H -0.476 2.767 -1.199
H 1.558 0.723 1.738
H 2.819 -2.335 2.196
H -0.883 0.924 1.423
N -1.109 0.791 -1.228
H -2.076 -1.066 -1.151
H 0.098 -1.630 -1.041
O 2.862 -1.435 1.864
C 0.702 -0.711 -1.012
N -0.013 0.396 -0.401
H 2.622 -0.095 -0.255
C 1.972 -0.977 -0.225
C -0.355 0.079 0.981
C -1.384 2.199 -1.019
H -0.994 -0.811 1.061
H -1.748 2.421 -0.005
H -2.152 2.512 -1.725
H 0.700 -0.426 2.790
H -3.008 0.252 -1.857
C -2.315 -0.009 -1.060
C 0.926 -0.172 1.756
H -2.819 0.158 -0.099
H 2.508 -1.825 -0.648

Structure: CN(C)N1CCN(O)CC1

20
C6H9ClF3N
H 2.415 -1.161 0.508
C 1.568 0.556 -0.502
F -3.156 -0.060 -0.539
C 0.440 -0.796 1.299
Cl -1.349 2.194 -0.767
H 2.310 0.286 1.498
H 0.308 0.384 -2.149
H 1.497 1.616 -0.232
H -0.361 1.194 1.461
C -1.976 -0.405 -1.044
C -0.647 0.238 1.026
F -1.782 -1.693 -0.749
N 0.353 0.114 -1.178
H 0.509 -0.972 2.372
C 1.785 -0.306 0.748
H 0.167 -1.740 0.834
C -0.828 0.442 -0.483
H 2.396 0.453 -1.198
H -1.603 -0.041 1.467
F -2.047 -0.303 -2.372

Structure: FC(F)(F)[C@@]1(Cl)CCCCN1

31
C11H16BNO2
C -0.010 -0.200 1.192
C 1.635 0.981 -2.032
H 1.159 1.821 -2.536
H 2.692 1.006 -2.297
C 0.366 -0.939 2.311
N -2.256 -0.064 4.770
B 0.292 -0.288 -3.889
C 1.417 1.081 -0.505
H 1.244 -1.571 2.257
C 0.009 -0.669 -1.333
H 1.592 -0.988 0.059
H -1.733 -0.283 5.602
H 2.336 1.285 0.042
H -0.041 -1.475 4.350
H -0.307 -1.712 -1.306
H 0.721 1.888 -0.275
H -2.789 0.781 4.894
H -1.012 0.622 -4.992
H -0.887 -0.050 -1.429
C -0.356 -0.886 3.499
C 0.985 -0.356 -2.478
H 1.229 -1.791 -4.707
O 0.560 -1.143 -4.925
O -0.648 0.675 -4.106
H 1.758 -1.133 -2.469
H -1.474 1.194 0.459
H -2.760 1.288 2.540
C -1.148 0.602 1.305
C 0.789 -0.257 -0.081
C -1.878 0.662 2.482
C -1.488 -0.080 3.599

Structure: Nc1ccc([C@@H]2CC[C@H](B(O)O)C2)cc1

35
C14H20Si
H -0.342 1.012 1.100
H -0.280 -2.849 -3.230
H -1.407 2.990 3.999
C 0.692 -0.841 0.803
C 1.461 -1.828 1.421
H -0.292 1.988 -3.839
C 1.363 -0.637 3.511
C 0.598 0.376 2.915
C 0.122 1.035 -4.171
H -0.671 0.796 -0.943
H 1.598 -0.577 4.564
H 1.795 -2.679 0.843
C 0.150 -1.997 -3.758
C 0.154 1.555 3.695
H -0.078 0.940 -5.240
C 0.871 2.022 4.724
H 1.227 -2.000 -3.586
C -2.468 -0.431 -3.524
H -2.683 -0.531 -4.589
H 0.751 -1.900 -1.072
H -2.934 -1.269 -3.005
C 0.260 0.247 1.569
H 0.529 2.875 5.293
C -1.125 2.226 3.279
C -0.305 -0.121 -1.402
H 1.816 1.582 5.007
C 0.372 -0.984 -0.625
Si -0.625 -0.388 -3.216
H 1.203 1.074 -4.032
C 1.791 -1.726 2.768
H -1.020 2.708 2.306
H 2.374 -2.504 3.241
H -0.015 -2.152 -4.826
H -1.937 1.502 3.195
H -2.946 0.486 -3.174

Structure: C=C(C)c1cccc(/C=C/[Si](C)(C)C)c1

18
C5H11NS
N -1.134 -0.146 0.834
H -2.007 -1.581 -1.811
H -3.144 -0.564 1.083
S -2.914 -0.776 -1.249
C 0.080 -0.552 0.142
H 0.702 1.864 -0.955
H 1.743 2.488 0.404
C 2.371 0.511 -0.404
H -0.029 -0.503 -0.951
H 3.363 0.601 0.009
H 2.318 0.002 -1.356
H 1.466 0.307 1.602
H 0.279 -1.595 0.403
H -1.295 0.841 0.678
C 1.228 0.322 0.547
C -2.300 -0.902 0.487
H -2.130 -1.954 0.701
C 1.402 1.636 -0.163

Structure: SCNCC1CC1

26
C11H12O3
H -0.814 -0.223 -3.873
O 0.718 2.290 0.903
C 1.432 -1.129 1.384
H -0.743 -3.597 1.487
H 1.291 -2.651 3.045
H -2.121 2.453 2.296
C 0.660 -0.052 -0.858
H -1.159 1.143 2.971
C 0.681 -1.032 0.257
H 1.623 -0.820 -2.675
H 0.122 -1.627 -2.221
C -0.226 0.304 -3.122
H 1.528 0.595 -0.724
H -1.943 1.607 -2.321
H -0.557 2.812 3.079
H 2.232 -0.465 1.661
H 0.398 1.028 -3.653
O -0.253 -2.026 0.233
C -0.079 -2.762 1.364
C -0.587 0.802 -0.880
C -0.394 1.920 1.163
C -1.079 1.000 -2.098
C 0.624 -0.662 -2.274
C -1.105 2.107 2.465
C 0.936 -2.262 2.107
O -1.184 1.248 0.284

Structure: CC(=O)OC1=CCC[C@@H]1c1ccco1